**Calculated bond dissociation enthalpies of CCC=[O+][O-] (gas phase, 298.15 K, some bonds left out, ±1.7 kJ/mol)**

bond: radicals formed | bond dissociation enthalpy (kJ/mol)
- C-C: methyl radical, [CH3] + [CH2]C=[O+][O-] | 235
- C-H: [CH2]CC=[O+][O-] + hydrogen atom, [H] | 426
- C-H: C[CH]C=[O+][O-] + hydrogen atom, [H] | 275
- C-H: CC[C]=[O+][O-] + hydrogen atom, [H] | 451